Heats of reaction, computed (isolated molecules, 298.15 K, machine-learned potential, ±3 kJ/mol)

| reaction | ΔH (kJ/mol) | ΔG (kJ/mol) |
| --- | --- | --- |
| CN(C)Cc1cccc(Br)c1 + C (methane) ⇌ CN(C)C (trimethylamine) + Cc1cccc(Br)c1 | 17.2 | 7.8 |